**Electron affinities of radicals, computed (isolated molecules, 298.15 K, from a machine-learned potential, ±3 kJ/mol)**

radical	anion	electron affinity (kJ/mol)
[NH]S(=O)(=O)c1ccnc(NCc2ccnc3c2CCCCCC3)n1	[NH-]S(=O)(=O)c1ccnc(NCc2ccnc3c2CCCCCC3)n1	366.3
NS(=O)(=O)c1ccnc([N]Cc2ccnc3c2CCCCCC3)n1	NS(=O)(=O)c1ccnc([N-]Cc2ccnc3c2CCCCCC3)n1	324.1
C1=C2CCCC3CCCCC3C2=C[N]1	c1[n-]cc2c1CCCC1CCCCC21	205.7
COC(=O)C1=CN=N[N]1	COC(=O)c1cnn[n-]1	394.6